Calculated positions (nm) and forces (kJ/mol/nm, ±9), a distorted molecule. Atoms in the order of the SMILES, hydrogens last

## O=[N+]([O-])C1=CCC[C@@H]1c1ccc(F)cc1

Energy above the relaxed shape: 513.5 kJ/mol

atom x y z Fx Fy Fz
O1 0.0821 0.3689 0.0020 -2370 3802 1371
N2 0.0856 0.2615 -0.0403 6829 -5559 -1480
O3 0.2098 0.2112 -0.0650 -3626 498 156
C4 -0.0192 0.1599 -0.0646 -1853 8937 2547
C5 -0.1442 0.2143 -0.0489 138 -1690 -555
C6 -0.2459 0.1167 -0.0893 3447 -6020 3622
C7 -0.1484 -0.0032 -0.1557 803 1796 3446
C8 0.0099 0.0348 -0.1013 -1229 -6005 -5469
C9 0.0558 -0.0667 -0.0045 -6843 5580 2076
C10 0.1528 -0.1422 -0.0198 9895 -5753 -5878
C11 0.2118 -0.2290 0.0667 -3227 200 5282
C12 0.1483 -0.2342 0.2013 -3081 3973 -3982
F13 0.1842 -0.3122 0.2911 2318 -3254 3095
C14 0.0318 -0.1525 0.2366 3575 371 -9008
C15 -0.0087 -0.0693 0.1163 -1344 48 6167
H16 -0.1803 0.3079 -0.0116 850 641 86
H17 -0.2901 0.0513 -0.0033 332 1784 -822
H18 -0.3196 0.1367 -0.1522 -2884 1416 -2593
H19 -0.1653 -0.1060 -0.1267 -523 0 -226
H20 -0.1558 0.0219 -0.2540 234 -182 -2897
H21 0.0696 0.0209 -0.1986 -435 640 1526
H22 0.2157 -0.1471 -0.1246 -1773 603 2185
H23 0.2939 -0.2902 0.0536 1418 -913 -693
H24 -0.0059 -0.1432 0.3281 -1536 182 3301
H25 -0.0851 0.0090 0.1517 884 -1094 -1256

Bond to hydrogen, length, relaxed length, force on H away from its neighbour:
C5–H16 0.1070 0.1079 304
C6–H17 0.1167 0.1092 -1731
C6–H18 0.0989 0.1090 4083
C7–H19 0.1081 0.1086 21
C7–H20 0.1017 0.1088 2738
C8–H21 0.1150 0.1089 -1594
C10–H22 0.1223 0.1083 -2808
C11–H23 0.1032 0.1081 1757
C14–H24 0.0994 0.1079 3638
C15–H25 0.1150 0.1082 -1719